Calculated bond lengths and angles (isolated molecules, atoms numbered as in the SMILES, hydrogens last)

**CNC1(C(=O)C[C@@](C)(COc2cc[nH]c2)CC(C)=O)CCCC1**

bond: length (Å)
C1-N2: 1.459
N2-C3: 1.457
C3-C4: 1.534
C4=O5: 1.216
C4-C6: 1.510
C6-C7: 1.532
C7-C8: 1.530
C7-C9: 1.527
C9-O10: 1.418
O10-C11: 1.358
C11:C12: 1.419
C12:C13: 1.373
C13:N14: 1.363
N14:C15: 1.378
C7-C16: 1.542
C16-C17: 1.514
C17-C18: 1.505
C17=O19: 1.214
C3-C20: 1.540
C20-C21: 1.542
C21-C22: 1.545
C22-C23: 1.530
C23-C3: 1.531
C15:C11: 1.377
C1-H24: 1.088
C1-H25: 1.089
C1-H26: 1.096
N2-H27: 1.013
C6-H28: 1.093
C6-H29: 1.091
C8-H30: 1.091
C8-H31: 1.089
C8-H32: 1.092
C9-H33: 1.097
C9-H34: 1.091
C12-H35: 1.075
C13-H36: 1.075
N14-H37: 1.001
C15-H38: 1.073
C16-H39: 1.090
C16-H40: 1.092
C18-H41: 1.085
C18-H42: 1.091
C18-H43: 1.091
C20-H44: 1.090
C20-H45: 1.091
C21-H46: 1.087
C21-H47: 1.089
C22-H48: 1.089
C22-H49: 1.088
C23-H50: 1.090
C23-H51: 1.089

angle: value (degrees)
C1-N2-C3: 114.5
N2-C3-C4: 111.5
N2-C3-C20: 107.6
N2-C3-C23: 110.5
C4-C3-C20: 108.8
C4-C3-C23: 116.3
C20-C3-C23: 101.4
C3-C4-O5: 119.1
C3-C4-C6: 118.2
O5-C4-C6: 122.7
C4-C6-C7: 117.6
C6-C7-C8: 107.8
C6-C7-C9: 110.7
C6-C7-C16: 112.9

**CN[C@@]1(C(=O)N[C@@H]2NCC[C@@H]2C(=O)OC)CCOS1**

bond: length (Å)
C1-N2: 1.457
N2-C3: 1.451
C3-C4: 1.541
C4=O5: 1.219
C4-N6: 1.350
N6-C7: 1.448
C7-N8: 1.456
N8-C9: 1.464
C9-C10: 1.519
C10-C11: 1.526
C11-C12: 1.505
C12=O13: 1.212
C12-O14: 1.329
O14-C15: 1.436
C3-C16: 1.542
C16-C17: 1.522
C17-O18: 1.423
O18-S19: 1.671
S19-C3: 1.849
C11-C7: 1.561
C1-H20: 1.087
C1-H21: 1.093
C1-H22: 1.089
N2-H23: 1.015
N6-H24: 1.008
C7-H25: 1.088
N8-H26: 1.007
C9-H27: 1.089
C9-H28: 1.096
C10-H29: 1.088
C10-H30: 1.090
C11-H31: 1.090
C15-H32: 1.087
C15-H33: 1.087
C15-H34: 1.083
C16-H35: 1.089
C16-H36: 1.089
C17-H37: 1.088
C17-H38: 1.093

angle: value (degrees)
C1-N2-C3: 116.8
N2-C3-C4: 108.9
N2-C3-C16: 113.8
N2-C3-S19: 112.8
C4-C3-C16: 108.8
C4-C3-S19: 110.0
C16-C3-S19: 102.3
C3-C4-O5: 122.4
C3-C4-N6: 114.5
O5-C4-N6: 123.0
C4-N6-C7: 120.6
N6-C7-N8: 108.4
N6-C7-C11: 113.2
N8-C7-C11: 104.2

**CN[C@@]1(C(=O)N[C@@H]2NCC[C@H]2C(=O)OC)CCOS1**

bond: length (Å)
C1-N2: 1.460
N2-C3: 1.447
C3-C4: 1.527
C4=O5: 1.222
C4-N6: 1.344
N6-C7: 1.456
C7-N8: 1.456
N8-C9: 1.472
C9-C10: 1.523
C10-C11: 1.536
C11-C12: 1.506
C12=O13: 1.207
C12-O14: 1.340
O14-C15: 1.432
C3-C16: 1.541
C16-C17: 1.544
C17-O18: 1.434
O18-S19: 1.673
S19-C3: 1.837
C11-C7: 1.533
C1-H20: 1.087
C1-H21: 1.090
C1-H22: 1.092
N2-H23: 1.013
N6-H24: 1.008
C7-H25: 1.089
N8-H26: 1.007
C9-H27: 1.093
C9-H28: 1.089
C10-H29: 1.090
C10-H30: 1.088
C11-H31: 1.086
C15-H32: 1.083
C15-H33: 1.087
C15-H34: 1.087
C16-H35: 1.090
C16-H36: 1.088
C17-H37: 1.088
C17-H38: 1.090

angle: value (degrees)
C1-N2-C3: 115.2
N2-C3-C4: 111.0
N2-C3-C16: 108.8
N2-C3-S19: 114.9
C4-C3-C16: 111.8
C4-C3-S19: 109.3
C16-C3-S19: 100.7
C3-C4-O5: 122.3
C3-C4-N6: 114.0
O5-C4-N6: 123.6
C4-N6-C7: 122.4
N6-C7-N8: 107.9
N6-C7-C11: 110.9
N8-C7-C11: 106.2

**CN[C@@]1(C(=O)N[C@H]2NCC[C@H]2C(=O)OC)CCOS1**

bond: length (Å)
C1-N2: 1.459
N2-C3: 1.446
C3-C4: 1.524
C4=O5: 1.223
C4-N6: 1.344
N6-C7: 1.452
C7-N8: 1.456
N8-C9: 1.472
C9-C10: 1.521
C10-C11: 1.523
C11-C12: 1.504
C12=O13: 1.208
C12-O14: 1.334
O14-C15: 1.434
C3-C16: 1.545
C16-C17: 1.540
C17-O18: 1.434
O18-S19: 1.673
S19-C3: 1.838
C11-C7: 1.549
C1-H20: 1.093
C1-H21: 1.087
C1-H22: 1.090
N2-H23: 1.013
N6-H24: 1.008
C7-H25: 1.090
N8-H26: 1.007
C9-H27: 1.088
C9-H28: 1.094
C10-H29: 1.087
C10-H30: 1.090
C11-H31: 1.091
C15-H32: 1.087
C15-H33: 1.087
C15-H34: 1.084
C16-H35: 1.090
C16-H36: 1.088
C17-H37: 1.090
C17-H38: 1.088

angle: value (degrees)
C1-N2-C3: 114.8
N2-C3-C4: 110.3
N2-C3-C16: 108.9
N2-C3-S19: 115.1
C4-C3-C16: 112.3
C4-C3-S19: 108.6
C16-C3-S19: 101.4
C3-C4-O5: 122.5
C3-C4-N6: 114.1
O5-C4-N6: 123.3
C4-N6-C7: 122.3
N6-C7-N8: 107.8
N6-C7-C11: 113.2
N8-C7-C11: 104.5

**CN[C@@]1(C(=O)O)CCC[C@]1(OC(F)(F)F)C(C)(C)[Si](C)(C)C**

bond: length (Å)
C1-N2: 1.464
N2-C3: 1.465
C3-C4: 1.543
C4=O5: 1.202
C4-O6: 1.335
C3-C7: 1.540
C7-C8: 1.531
C8-C9: 1.540
C9-C10: 1.532
C10-O11: 1.489
O11-C12: 1.331
C12-F13: 1.338
C12-F14: 1.339
C12-F15: 1.330
C10-C16: 1.558
C16-C17: 1.543
C16-C18: 1.542
C16-Si19: 1.936
Si19-C20: 1.878
Si19-C21: 1.873
Si19-C22: 1.871
C10-C3: 1.590
C1-H23: 1.090
C1-H24: 1.092
C1-H25: 1.087
N2-H26: 1.010
O6-H27: 0.983
C7-H28: 1.087
C7-H29: 1.088
C8-H30: 1.085
C8-H31: 1.087
C9-H32: 1.084
C9-H33: 1.086
C17-H34: 1.086
C17-H35: 1.090
C17-H36: 1.088
C18-H37: 1.088
C18-H38: 1.091
C18-H39: 1.088
C20-H40: 1.090
C20-H41: 1.092
C20-H42: 1.090
C21-H43: 1.092
C21-H44: 1.086
C21-H45: 1.091
C22-H46: 1.091
C22-H47: 1.086
C22-H48: 1.092

angle: value (degrees)
C1-N2-C3: 114.9
N2-C3-C4: 107.1
N2-C3-C7: 115.8
N2-C3-C10: 112.7
C4-C3-C7: 107.2
C4-C3-C10: 111.2
C7-C3-C10: 102.8
C3-C4-O5: 123.6
C3-C4-O6: 113.8
O5-C4-O6: 122.5
C3-C7-C8: 106.1
C7-C8-C9: 105.8
C8-C9-C10: 108.5
C9-C10-O11: 113.6

**CN[C@@]1(C(=O)O)CCCC[C@@H]2NCC[C@@H](N(C)C)[C@@H]21**

bond: length (Å)
C1-N2: 1.459
N2-C3: 1.471
C3-C4: 1.542
C4=O5: 1.208
C4-O6: 1.348
C3-C7: 1.530
C7-C8: 1.523
C8-C9: 1.524
C9-C10: 1.527
C10-C11: 1.552
C11-N12: 1.468
N12-C13: 1.454
C13-C14: 1.517
C14-C15: 1.529
C15-N16: 1.468
N16-C17: 1.450
N16-C18: 1.454
C15-C19: 1.536
C19-C3: 1.551
C19-C11: 1.543
C1-H20: 1.088
C1-H21: 1.097
C1-H22: 1.088
N2-H23: 1.014
O6-H24: 0.966
C7-H25: 1.089
C7-H26: 1.090
C8-H27: 1.093
C8-H28: 1.093
C9-H29: 1.093
C9-H30: 1.092
C10-H31: 1.092
C10-H32: 1.094
C11-H33: 1.089
N12-H34: 1.012
C13-H35: 1.090
C13-H36: 1.102
C14-H37: 1.090
C14-H38: 1.092
C15-H39: 1.090
C17-H40: 1.089
C17-H41: 1.090
C17-H42: 1.100
C18-H43: 1.087
C18-H44: 1.090
C18-H45: 1.098
C19-H46: 1.095

angle: value (degrees)
C1-N2-C3: 115.3
N2-C3-C4: 106.9
N2-C3-C7: 110.2
N2-C3-C19: 107.2
C4-C3-C7: 110.4
C4-C3-C19: 106.9
C7-C3-C19: 115.0
C3-C4-O5: 122.9
C3-C4-O6: 115.3
O5-C4-O6: 121.3
C3-C7-C8: 116.2
C7-C8-C9: 116.3
C8-C9-C10: 114.0
C9-C10-C11: 121.3